## Calculated conformers (gas phase, atoms numbered as in the SMILES, hydrogens last, machine-learned potential, ±0.4 kJ/mol)

### CP(C)/C=C/C=C/N

conformer: shape | energy above the lowest (kJ/mol)
- 1: C1-P2-C4-C5 -130°; C4-C5-C6-C7 180°; C6-C7-N8-H19 153° | 0.0
- 2: C1-P2-C4-C5 51°; C4-C5-C6-C7 180°; C6-C7-N8-H19 -153° | 12.4
- 3: C1-P2-C4-C5 -135°; C4-C5-C6-C7 27°; C6-C7-N8-H19 -148° | 12.8

### CP(C)/C=C/C=C\N

- 1: C1-P2-C4-C5 129°; C4-C5-C6-C7 180°; C6-C7-N8-H19 20° | 0.0
- 2: C1-P2-C4-C5 -128°; C4-C5-C6-C7 27°; C6-C7-N8-H19 155° | 5.2
- 3: C1-P2-C4-C5 57°; C4-C5-C6-C7 179°; C6-C7-N8-H19 155° | 13.1
- 4: C1-P2-C4-C5 -168°; C4-C5-C6-C7 29°; C6-C7-N8-H19 154° | 13.6

### CP(C)/C=C\C=C/N

- 1: C1-P2-C4-C5 83°; C4-C5-C6-C7 -172°; C6-C7-N8-H19 23° | 0.0
- 2: C1-P2-C4-C5 57°; C4-C5-C6-C7 40°; C6-C7-N8-H19 -23° | 2.7
- 3: C1-P2-C4-C5 148°; C4-C5-C6-C7 41°; C6-C7-N8-H19 17° | 3.0
- 4: C1-P2-C4-C5 49°; C4-C5-C6-C7 -176°; C6-C7-N8-H19 158° | 15.4

### CP(C)/C=C\C=C\N

- 1: C1-P2-C4-C5 131°; C4-C5-C6-C7 180°; C6-C7-N8-H19 -153° | 0.0
- 2: C1-P2-C4-C5 154°; C4-C5-C6-C7 31°; C6-C7-N8-H19 23° | 17.0
- 3: C1-P2-C4-C5 -161°; C4-C5-C6-C7 -28°; C6-C7-N8-H19 151° | 17.6
- 4: C1-P2-C4-C5 52°; C4-C5-C6-C7 -180°; C6-C7-N8-H19 154° | 18.4

### O=C=C(CCl)Cc1ccc(Cl)cc1

- 1: C2-C3-C4-Cl5 -112°; C2-C3-C6-C7 -126°; C3-C6-C7-C8 78° | 0.0
- 2: C2-C3-C4-Cl5 108°; C2-C3-C6-C7 1°; C3-C6-C7-C8 -87° | 3.5
- 3: C2-C3-C4-Cl5 -99°; C2-C3-C6-C7 113°; C3-C6-C7-C8 -66° | 8.7

### CC(C)CC#CCC(C)(C)C

- 1: C1-C2-C4-C5 63°; C6-C7-C8-C9 62° | 0.0
- 2: C1-C2-C4-C5 -63°; C6-C7-C8-C9 60° | 0.0
- 3: C1-C2-C4-C5 175°; C6-C7-C8-C9 61° | 0.6